Computed conformers (gas phase, atoms numbered as in the SMILES, hydrogens last, machine-learned potential, ±0.004 eV)

C=Cc1nc(C#N)cc2cccc(C(=O)OC)c12

conformer: shape | relative energy (eV)
1: C1-C2-C3-N4 22°; C12-C13-C14-O15 53°; C13-C14-O16-C17 -178° | 0.000
2: C1-C2-C3-N4 -132°; C12-C13-C14-O15 49°; C13-C14-O16-C17 -178° | 0.023
3: C1-C2-C3-N4 -129°; C12-C13-C14-O15 -122°; C13-C14-O16-C17 -178° | 0.070

C=Cc1nc(C(=O)O)cc2c1CCO[C@H]2NCc1ccsn1

1: C1-C2-C3-N4 -10°; N4-C5-C6-O7 -178°; C5-C6-O8-H26 -1°; O14-C15-N16-C17 56°; C15-N16-C17-C18 163°; hydrogen bond O8-H···N4 1.98 Å | 0.000
2: C1-C2-C3-N4 11°; N4-C5-C6-O7 -180°; C5-C6-O8-H26 0°; O14-C15-N16-C17 -53°; C15-N16-C17-C18 143°; hydrogen bond O8-H···N4 1.97 Å; hydrogen bond N16-H···N22 2.17 Å | 0.019
3: C1-C2-C3-N4 5°; N4-C5-C6-O7 179°; C5-C6-O8-H26 180°; O14-C15-N16-C17 -50°; C15-N16-C17-C18 79° | 0.129
4: C1-C2-C3-N4 -8°; N4-C5-C6-O7 179°; C5-C6-O8-H26 0°; O14-C15-N16-C17 -69°; C15-N16-C17-C18 -160°; hydrogen bond O8-H···N4 1.98 Å | 0.175
5: C1-C2-C3-N4 -3°; N4-C5-C6-O7 -178°; C5-C6-O8-H26 180°; O14-C15-N16-C17 68°; C15-N16-C17-C18 -57° | 0.190

C=Cc1nc(C(=O)OC)nnc1CC(F)F

1: C1-C2-C3-N4 6°; N4-C5-C6-O7 1°; C5-C6-O8-C9 -180°; N11-C12-C13-C14 87°; C12-C13-C14-F15 64° | 0.000
2: C1-C2-C3-N4 -6°; N4-C5-C6-O7 180°; C5-C6-O8-C9 -180°; N11-C12-C13-C14 -86°; C12-C13-C14-F15 179° | 0.025
3: C1-C2-C3-N4 3°; N4-C5-C6-O7 -1°; C5-C6-O8-C9 -180°; N11-C12-C13-C14 -18°; C12-C13-C14-F15 -70° | 0.045
4: C1-C2-C3-N4 -6°; N4-C5-C6-O7 -9°; C5-C6-O8-C9 180°; N11-C12-C13-C14 106°; C12-C13-C14-F15 178° | 0.067
5: C1-C2-C3-N4 -2°; N4-C5-C6-O7 180°; C5-C6-O8-C9 180°; N11-C12-C13-C14 -97°; C12-C13-C14-F15 54° | 0.090

C=Cc1nc([C@H](C)NO)nnc1[C@H](OCBr)[C@@](C)(CCl)COC

1: C1-C2-C3-N4 -5°; N4-C5-C6-C7 74°; C5-C6-N8-O9 -54°; C6-N8-O9-H32 -121°; N11-C12-C13-O14 -138° | 0.000
2: C1-C2-C3-N4 0°; N4-C5-C6-C7 -98°; C5-C6-N8-O9 176°; C6-N8-O9-H32 125°; N11-C12-C13-O14 -142° | 0.051
3: C1-C2-C3-N4 10°; N4-C5-C6-C7 120°; C5-C6-N8-O9 63°; C6-N8-O9-H32 -63°; N11-C12-C13-O14 44°; hydrogen bond O9-H···N4 2.03 Å | 0.068
4: C1-C2-C3-N4 -7°; N4-C5-C6-C7 -67°; C5-C6-N8-O9 -56°; C6-N8-O9-H32 69°; N11-C12-C13-O14 -139°; hydrogen bond O9-H···N10 2.08 Å | 0.155
5: C1-C2-C3-N4 -8°; N4-C5-C6-C7 74°; C5-C6-N8-O9 176°; C6-N8-O9-H32 124°; N11-C12-C13-O14 -138° | 0.156

C=Cc1nc(C(F)(F)C(F)F)ccc1CN

1: C1-C2-C3-N4 16°; N4-C5-C6-F7 -69°; C5-C6-C9-F10 61°; C13-C14-C15-N16 109°; C14-C15-N16-H25 -60° | 0.000
2: C1-C2-C3-N4 13°; N4-C5-C6-F7 -67°; C5-C6-C9-F10 61°; C13-C14-C15-N16 -105°; C14-C15-N16-H25 58° | 0.008
3: C1-C2-C3-N4 12°; N4-C5-C6-F7 -69°; C5-C6-C9-F10 61°; C13-C14-C15-N16 -7°; C14-C15-N16-H25 -73° | 0.009
4: C1-C2-C3-N4 4°; N4-C5-C6-F7 173°; C5-C6-C9-F10 60°; C13-C14-C15-N16 93°; C14-C15-N16-H25 58° | 0.042

C=Cc1nc([C@H](NC(=O)OC)[C@H](C(=O)c2nnns2)C(C)C)ns1

1: C1-C2-C3-N4 3°; N4-C5-C6-N7 177°; C5-C6-N7-C8 140°; C6-N7-C8-O9 10°; N7-C8-O10-C11 -178° | 0.000
2: C1-C2-C3-N4 1°; N4-C5-C6-N7 32°; C5-C6-N7-C8 170°; C6-N7-C8-O9 -11°; N7-C8-O10-C11 -176° | 0.007
3: C1-C2-C3-N4 1°; N4-C5-C6-N7 -169°; C5-C6-N7-C8 147°; C6-N7-C8-O9 5°; N7-C8-O10-C11 -178° | 0.047
4: C1-C2-C3-N4 -1°; N4-C5-C6-N7 -159°; C5-C6-N7-C8 159°; C6-N7-C8-O9 -179°; N7-C8-O10-C11 180° | 0.123
5: C1-C2-C3-N4 1°; N4-C5-C6-N7 -134°; C5-C6-N7-C8 59°; C6-N7-C8-O9 12°; N7-C8-O10-C11 -179°; hydrogen bond N7-H···N16 2.13 Å | 0.181